Geometry, calculated (gas phase, Å, at the energy minimum)

**CN(C)[C@H]1CN[C@@H]2CCN[C@H]3NCCCC[C@H]3[C@@H]2[C@H]([N+](=O)[O-])C1, C16H31N5O2**

Rotational constants (GHz): 0.385, 0.204, 0.176

54
CN(C)[C@H]1CN[C@@H]2CCN[C@H]3NCCCC[C@H]3[C@@H]2[C@H]([N+](=O)[O-])C1
C 2.5138 0.5368 3.2324
N 1.8024 1.7940 3.0953
C 1.2131 2.1803 4.3635
C 0.8460 1.8560 1.9884
C 1.5700 1.8907 0.6504
N 0.6262 2.2247 -0.4149
C 0.2510 1.1069 -1.2735
C -0.4536 1.6497 -2.5131
C -0.3155 0.7226 -3.7129
N -1.1339 -0.4808 -3.7072
C -1.0289 -1.3942 -2.5820
N 0.3173 -1.9440 -2.5658
C 0.4280 -3.2365 -1.8873
C 0.5571 -3.1091 -0.3753
C -0.7413 -2.8328 0.4036
C -1.8689 -2.1005 -0.3355
C -1.4814 -0.8788 -1.1940
C -0.5151 0.0551 -0.4318
C -1.1713 0.6085 0.8548
N -2.0139 1.8443 0.6386
O -2.6917 1.8844 -0.3781
O -2.0454 2.6835 1.5208
C -0.2353 0.7709 2.0501
H 1.8838 -0.2881 3.5974
H 3.3241 0.6698 3.9484
H 2.9541 0.2391 2.2830
H 2.0040 2.3025 5.1032
H 0.6951 3.1311 4.2521
H 0.5000 1.4411 4.7576
H 0.3485 2.8215 2.0757
H 2.3419 2.6572 0.7186
H 2.0754 0.9400 0.4366
H 1.0064 2.9608 -0.9905
H 1.1484 0.5826 -1.6346
H 0.0313 2.5958 -2.7757
H -1.4992 1.8778 -2.3145
H -0.5775 1.2650 -4.6220
H 0.7302 0.4256 -3.8143
H -2.1063 -0.2269 -3.8181
H -1.7553 -2.1859 -2.8258
H 0.5714 -2.0715 -3.5383
H 1.3336 -3.7109 -2.2644
H -0.4127 -3.9010 -2.1401
H 1.2942 -2.3262 -0.1885
H 0.9913 -4.0336 0.0102
H -1.1566 -3.7832 0.7442
H -0.4849 -2.2869 1.3148
H -2.3790 -2.8094 -0.9911
H -2.6207 -1.8195 0.4047
H -2.4026 -0.3235 -1.3890
H 0.2657 -0.5904 -0.0300
H -1.9336 -0.1099 1.1591
H 0.2419 -0.2058 2.1639
H -0.8418 0.9312 2.9409

**C=CCc1ccc(-c2ccc([N+](=O)[O-])cc2)[nH]1, C13H12N2O2**

Rotational constants (GHz): 1.199, 0.194, 0.168

29
C=CCc1ccc(-c2ccc([N+](=O)[O-])cc2)[nH]1
C 1.5236 4.2284 -0.4098
C 0.2211 3.9806 -0.2762
C -0.4259 3.5854 1.0184
C -0.9347 2.1795 0.9758
C -2.0941 1.6088 1.4525
C -2.0244 0.2184 1.1925
C -0.8253 -0.0303 0.5520
C -0.2683 -1.2690 0.0346
C 0.7669 -1.2713 -0.9097
C 1.2922 -2.4591 -1.3941
C 0.7683 -3.6559 -0.9330
N 1.3168 -4.9137 -1.4399
O 0.8502 -5.9551 -0.9998
O 2.2096 -4.8496 -2.2739
C -0.2619 -3.6945 -0.0032
C -0.7701 -2.5011 0.4775
N -0.1830 1.1787 0.4275
H 2.1906 4.1874 0.4421
H 1.9519 4.4921 -1.3657
H -0.4261 4.0253 -1.1452
H 0.2963 3.7014 1.8307
H -1.2682 4.2413 1.2399
H -2.8979 2.1383 1.9344
H -2.7790 -0.5155 1.4169
H 1.1563 -0.3391 -1.2951
H 2.0868 -2.4705 -2.1232
H -0.6394 -4.6466 0.3348
H -1.5560 -2.5187 1.2185
H 0.7236 1.3245 0.0209

**NC[C@H]1O[C@H]1[SiH3], C3H9NOSi**

Rotational constants (GHz): 4.006, 2.584, 1.895

15
NC[C@H]1O[C@H]1[SiH3]
N 0.0463 0.3002 1.4485
C 1.1877 -0.3945 0.8721
C 0.7463 -1.0561 -0.4033
O -0.5538 -1.6248 -0.3632
C -0.3214 -0.4690 -1.2233
Si -1.1990 1.1543 -0.8366
H -0.6228 -0.3694 1.8033
H 0.3262 0.9030 2.2082
H 1.6284 -1.1471 1.5343
H 1.9653 0.3350 0.6400
H 1.4887 -1.6757 -0.8959
H -0.2987 -0.7550 -2.2714
H -2.2911 1.0175 0.1381
H -0.2719 2.2552 -0.5200
H -1.8302 1.5264 -2.1306